# Acidities of O=C(NBr)NCO (computed, isolated molecules, 298.15 K, from a machine-learned potential, ±0.4 kcal/mol)

ion formed	atom	deprotonation enthalpy (kcal/mol)
O=C([N-]Br)NCO	N	336.3
O=C([N-]CO)NBr	N	345.2